## Conformers of O[C@H]1C=CCC[C@H]1F, calculated (isolated molecules, atoms numbered as in the SMILES, hydrogens last, machine-learned potential, ±0.1 kcal/mol)

| conformer | shape | energy above the lowest (kcal/mol) |
| --- | --- | --- |
| 1 | H9-O1-C2-C3 -71° | 0.00 |
| 2 | H9-O1-C2-C3 -177° | 0.29 |
| 3 | H9-O1-C2-C3 -40° | 2.50 |